## Proton affinities, computed (gas phase, 298.15 K, ±0.5 kcal/mol)

### CC(=O)CC(=S)OCc1ccc(C)cc1

{"ion_formed": "CC(=O)CC(=[SH+])OCc1ccc(C)cc1", "atom": "S", "proton_affinity_kcal_per_mol": 212.4}
{"ion_formed": "CC(=[OH+])CC(=S)OCc1ccc(C)cc1", "atom": "O", "proton_affinity_kcal_per_mol": 211.7}

### NCC(CC(=O)O)C[N+](=O)[O-]

{"ion_formed": "[NH3+]CC(CC(=O)O)C[N+](=O)[O-]", "atom": "N", "proton_affinity_kcal_per_mol": 224.9}

### CC(=O)NCS(C)(=O)=O

{"ion_formed": "CC(=[OH+])NCS(C)(=O)=O", "atom": "O", "proton_affinity_kcal_per_mol": 209.2}

### SN1CCNCC1

{"ion_formed": "SN1CC[NH2+]CC1", "atom": "N", "proton_affinity_kcal_per_mol": 224.0}
{"ion_formed": "S[NH+]1CCNCC1", "atom": "N", "proton_affinity_kcal_per_mol": 218.4}
{"ion_formed": "[SH2+]N1CCNCC1", "atom": "S", "proton_affinity_kcal_per_mol": 192.0}

### CCOCC(F)(F)F

{"ion_formed": "CC[OH+]CC(F)(F)F", "atom": "O", "proton_affinity_kcal_per_mol": 183.1}

### CC(=O)c1ccc([N+](=O)[O-])cc1

{"ion_formed": "CC(=[OH+])c1ccc([N+](=O)[O-])cc1", "atom": "O", "proton_affinity_kcal_per_mol": 194.5}

### CSCOC=O

{"ion_formed": "CSCOC=[OH+]", "atom": "O", "proton_affinity_kcal_per_mol": 193.1}
{"ion_formed": "C[SH+]COC=O", "atom": "S", "proton_affinity_kcal_per_mol": 191.2}

### CC1C=CCOO1

{"ion_formed": "CC1C=CCO[OH+]1", "atom": "O", "proton_affinity_kcal_per_mol": 185.0}
{"ion_formed": "CC1C=CC[OH+]O1", "atom": "O", "proton_affinity_kcal_per_mol": 183.4}

### O=S(=O)(Nc1ccc(C(F)(F)F)cn1)c1ccc(C(F)F)cc1

{"ion_formed": "O=S(=O)(Nc1ccc(C(F)(F)F)c[nH+]1)c1ccc(C(F)F)cc1", "atom": "N", "proton_affinity_kcal_per_mol": 217.0}

### CC(=O)c1cccc(C(=O)OC[N+](=O)[O-])c1

{"ion_formed": "CC(=[OH+])c1cccc(C(=O)OC[N+](=O)[O-])c1", "atom": "O", "proton_affinity_kcal_per_mol": 199.9}
{"ion_formed": "CC(=O)c1cccc(C(=[OH+])OC[N+](=O)[O-])c1", "atom": "O", "proton_affinity_kcal_per_mol": 192.0}

### N#CCOC(=O)NCS

{"ion_formed": "N#CCOC(=[OH+])NCS", "atom": "O", "proton_affinity_kcal_per_mol": 197.7}
{"ion_formed": "N#CCOC(=O)NC[SH2+]", "atom": "S", "proton_affinity_kcal_per_mol": 184.1}

### OB(O)C1CCC1OCc1ncnc2cnncc12

{"ion_formed": "OB(O)C1CCC1OCc1ncnc2cn[nH+]cc12", "atom": "N", "proton_affinity_kcal_per_mol": 226.1}
{"ion_formed": "OB(O)C1CCC1OCc1ncnc2c[nH+]ncc12", "atom": "N", "proton_affinity_kcal_per_mol": 222.9}
{"ion_formed": "OB(O)C1CCC1OCc1[nH+]cnc2cnncc12", "atom": "N", "proton_affinity_kcal_per_mol": 219.0}
{"ion_formed": "OB(O)C1CCC1OCc1nc[nH+]c2cnncc12", "atom": "N", "proton_affinity_kcal_per_mol": 210.8}
{"ion_formed": "OB(O)C1CCC1[OH+]Cc1ncnc2cnncc12", "atom": "O", "proton_affinity_kcal_per_mol": 199.9}
{"ion_formed": "OB([OH2+])C1CCC1OCc1ncnc2cnncc12", "atom": "O", "proton_affinity_kcal_per_mol": 192.7}